**Conformers, computed (isolated molecules, atoms numbered as in the SMILES, hydrogens last, machine-learned potential, ±0.1 kcal/mol)**

**C=C[C@@H](CCO)SC#N**

conformer  shape                                                                                       relative energy (kcal/mol)
1          C1-C2-C3-C4 119°; C2-C3-C4-C5 -177°; C3-C4-C5-O6 55°; C4-C5-O6-H18 -177°; C2-C3-S7-C8 -68°  0.00
2          C1-C2-C3-C4 -12°; C2-C3-C4-C5 -175°; C3-C4-C5-O6 55°; C4-C5-O6-H18 -179°; C2-C3-S7-C8 -68°  0.03
3          C1-C2-C3-C4 131°; C2-C3-C4-C5 -65°; C3-C4-C5-O6 -61°; C4-C5-O6-H18 176°; C2-C3-S7-C8 61°    0.54
4          C1-C2-C3-C4 -13°; C2-C3-C4-C5 -171°; C3-C4-C5-O6 57°; C4-C5-O6-H18 75°; C2-C3-S7-C8 -67°    0.74
5          C1-C2-C3-C4 119°; C2-C3-C4-C5 -173°; C3-C4-C5-O6 56°; C4-C5-O6-H18 73°; C2-C3-S7-C8 -66°    0.79

18
C=C[C@@H](CCO)SC#N conformer 1, 0.00 kcal/mol
C -1.743 1.942 -1.217
C -1.429 1.056 -0.275
C -0.356 0.030 -0.437
C 0.751 0.180 0.601
C 1.893 -0.795 0.422
O 2.382 -0.639 -0.905
S -1.086 -1.663 -0.441
C -1.602 -1.719 1.165
N -1.947 -1.760 2.275
H -2.514 2.681 -1.057
H -1.236 1.948 -2.173
H -1.945 1.061 0.679
H 0.073 0.082 -1.438
H 0.334 0.072 1.604
H 1.132 1.199 0.511
H 1.546 -1.818 0.586
H 2.673 -0.573 1.153
H 3.075 -1.284 -1.053

18
C=C[C@@H](CCO)SC#N conformer 2, 0.03 kcal/mol
C -0.002 2.525 0.153
C 0.675 1.584 0.810
C 0.479 0.111 0.645
C -0.764 -0.301 -0.127
C -0.977 -1.797 -0.168
O -0.997 -2.267 1.175
S 2.018 -0.613 -0.077
C 1.922 0.096 -1.605
N 1.836 0.571 -2.663
H -0.779 2.288 -0.560
H 0.216 3.569 0.315
H 1.457 1.873 1.501
H 0.470 -0.377 1.621
H -0.718 0.079 -1.149
H -1.620 0.166 0.363
H -1.925 -2.011 -0.667
H -0.175 -2.280 -0.731
H -1.117 -3.217 1.164

18
C=C[C@@H](CCO)SC#N conformer 3, 0.54 kcal/mol
C 2.142 -0.027 0.501
C 0.894 -0.343 0.843
C -0.295 0.429 0.387
C -1.400 -0.450 -0.196
C -0.941 -1.142 -1.462
O -0.622 -0.130 -2.406
S -1.073 1.304 1.812
C 0.223 2.291 2.249
N 1.109 2.977 2.558
H 2.984 -0.599 0.860
H 2.347 0.820 -0.140
H 0.698 -1.182 1.501
H -0.010 1.190 -0.335
H -2.274 0.161 -0.424
H -1.697 -1.205 0.536
H -1.744 -1.783 -1.834
H -0.068 -1.765 -1.254
H -0.273 -0.547 -3.195

18
C=C[C@@H](CCO)SC#N conformer 4, 0.74 kcal/mol
C 2.088 0.778 -1.049
C 1.711 0.676 0.224
C 0.367 0.211 0.685
C -0.709 0.135 -0.387
C -2.093 -0.135 0.178
O -2.476 0.838 1.142
S 0.570 -1.399 1.570
C 1.050 -2.336 0.251
N 1.360 -2.979 -0.667
H 1.425 0.541 -1.869
H 3.089 1.097 -1.300
H 2.419 0.901 1.012
H 0.012 0.842 1.502
H -0.459 -0.635 -1.120
H -0.716 1.092 -0.915
H -2.819 -0.183 -0.636
H -2.112 -1.090 0.698
H -2.705 1.647 0.681

**O=C(C[C@@H]1NC[C@@H]2NCN[C@@H]2N1)c1ccccc1**

conformer  shape                                                                                     relative energy (kcal/mol)
1          O1-C2-C3-C4 0°; C2-C3-C4-N5 -174°; O1-C2-C13-C14 -179°; hydrogen bond N12-H···O1 2.21 Å   0.00
2          O1-C2-C3-C4 -7°; C2-C3-C4-N5 -64°; O1-C2-C13-C14 -176°                                    0.70
3          O1-C2-C3-C4 -4°; C2-C3-C4-N5 -170°; O1-C2-C13-C14 -179°; hydrogen bond N12-H···O1 2.28 Å  2.04
4          O1-C2-C3-C4 4°; C2-C3-C4-N5 -64°; O1-C2-C13-C14 0°; hydrogen bond N5-H···O1 2.28 Å        2.50
5          O1-C2-C3-C4 74°; C2-C3-C4-N5 -174°; O1-C2-C13-C14 -171°                                   2.61